Calculated conformers (isolated molecules, atoms numbered as in the SMILES, hydrogens last, from a machine-learned potential, ±0.4 kJ/mol):

**CC(=O)C[SiH2]COC(C)=O**

| conformer | shape | relative energy (kJ/mol) |
| --- | --- | --- |
| 1 | C1-C2-C4-Si5 137°; C2-C4-Si5-C6 -27°; C4-Si5-C6-O7 -99°; Si5-C6-O7-C8 58°; C6-O7-C8-C9 -179° | 0.0 |
| 2 | C1-C2-C4-Si5 -158°; C2-C4-Si5-C6 66°; C4-Si5-C6-O7 -66°; Si5-C6-O7-C8 83°; C6-O7-C8-C9 -176° | 0.2 |
| 3 | C1-C2-C4-Si5 77°; C2-C4-Si5-C6 49°; C4-Si5-C6-O7 -61°; Si5-C6-O7-C8 154°; C6-O7-C8-C9 -171° | 4.6 |
| 4 | C1-C2-C4-Si5 -106°; C2-C4-Si5-C6 -65°; C4-Si5-C6-O7 -165°; Si5-C6-O7-C8 82°; C6-O7-C8-C9 -180° | 8.5 |
| 5 | C1-C2-C4-Si5 92°; C2-C4-Si5-C6 -175°; C4-Si5-C6-O7 -61°; Si5-C6-O7-C8 90°; C6-O7-C8-C9 179° | 8.8 |

**CC(=O)[C@@H]1CC[C@@H](/N=N/c2ccncc2Cl)N1**

| conformer | shape | relative energy (kJ/mol) |
| --- | --- | --- |
| 1 | C1-C2-C4-C5 -75°; C6-C7-N8-N9 -125°; N8-N9-C10-C11 36° | 0.0 |
| 2 | C1-C2-C4-C5 -76°; C6-C7-N8-N9 -120°; N8-N9-C10-C11 32°; hydrogen bond N17-H···O3 2.18 Å | 1.3 |
| 3 | C1-C2-C4-C5 75°; C6-C7-N8-N9 -127°; N8-N9-C10-C11 31° | 4.1 |
| 4 | C1-C2-C4-C5 76°; C6-C7-N8-N9 -128°; N8-N9-C10-C11 -28° | 4.4 |

**CC(=O)[C@@H]1CC[C@H](/N=N/c2ccncc2Cl)N1**

| conformer | shape | relative energy (kJ/mol) |
| --- | --- | --- |
| 1 | C1-C2-C4-C5 -62°; C6-C7-N8-N9 138°; N8-N9-C10-C11 -42° | 0.0 |
| 2 | C1-C2-C4-C5 -57°; C6-C7-N8-N9 136°; N8-N9-C10-C11 -42° | 0.2 |
| 3 | C1-C2-C4-C5 -61°; C6-C7-N8-N9 135°; N8-N9-C10-C11 30° | 6.5 |
| 4 | C1-C2-C4-C5 -60°; C6-C7-N8-N9 134°; N8-N9-C10-C11 -121° | 10.8 |

**CN(/C=C/c1ccncc1)C[C@@H]1CO1**

| conformer | shape | relative energy (kJ/mol) |
| --- | --- | --- |
| 1 | C1-N2-C3-C4 1°; C3-C4-C5-C6 165°; C1-N2-C11-C12 76°; N2-C11-C12-C13 22° | 0.0 |
| 2 | C1-N2-C3-C4 -5°; C3-C4-C5-C6 -163°; C1-N2-C11-C12 -66°; N2-C11-C12-C13 149° | 0.3 |
| 3 | C1-N2-C3-C4 -167°; C3-C4-C5-C6 14°; C1-N2-C11-C12 85°; N2-C11-C12-C13 19° | 2.8 |
| 4 | C1-N2-C3-C4 5°; C3-C4-C5-C6 163°; C1-N2-C11-C12 69°; N2-C11-C12-C13 -98° | 3.7 |

**CN(/C=C\c1ccncc1)C[C@@H]1CO1**

| conformer | shape | relative energy (kJ/mol) |
| --- | --- | --- |
| 1 | C1-N2-C3-C4 -175°; C3-C4-C5-C6 -157°; C1-N2-C11-C12 -62°; N2-C11-C12-C13 153° | 0.0 |
| 2 | C1-N2-C3-C4 -149°; C3-C4-C5-C6 42°; C1-N2-C11-C12 -57°; N2-C11-C12-C13 155° | 3.2 |
| 3 | C1-N2-C3-C4 -29°; C3-C4-C5-C6 147°; C1-N2-C11-C12 -70°; N2-C11-C12-C13 152° | 3.5 |
| 4 | C1-N2-C3-C4 19°; C3-C4-C5-C6 38°; C1-N2-C11-C12 -89°; N2-C11-C12-C13 -93° | 4.2 |
| 5 | C1-N2-C3-C4 175°; C3-C4-C5-C6 154°; C1-N2-C11-C12 -82°; N2-C11-C12-C13 -126° | 6.7 |

**O=C/C=C\C=C/[N+](=O)[O-]**

| conformer | shape | relative energy (kJ/mol) |
| --- | --- | --- |
| 1 | O1-C2-C3-C4 1°; C3-C4-C5-C6 -180°; C5-C6-N7-O8 -179° | 0.0 |
| 2 | O1-C2-C3-C4 -178°; C3-C4-C5-C6 59°; C5-C6-N7-O8 11° | 19.7 |